**Isomers, computed (gas phase, 298.15 K)**

**C6H7F3N2O (±0.2 kcal/mol)**

isomer: relative enthalpy (kcal/mol)
N#C[C@@](N)(CC(F)(F)F)[C@H]1CO1: 0.0
N#C[C@@](N)(CC(F)(F)F)[C@@H]1CO1: 0.2

**C9H11N3 (±0.5 kcal/mol)**

N#Cc1cccc(NCCN)c1: 0.0
N#CCNc1cccc(CN)c1: 6.3
Nc1ccc(C2=NNCC2)cc1: 9.7
Cc1ccc([C@@H](C)N=[N+]=[N-])cc1: 28.2
Cc1ccc(CCN=[N+]=[N-])cc1: 30.1

**C7H4O3 (±0.5 kcal/mol)**

O=CC1=CC(=O)C=CC1=O: 0.0
CC#CC1=CC(=O)OC1=O: 3.1
C#CCC1=CC(=O)OC1=O: 7.3
C#Cc1ccc(C(=O)O)o1: 12.8
C#Cc1cocc1C(=O)O: 13.3